## Enthalpies of homolysis, calculated (isolated molecules, 298.15 K, ±0.5 kcal/mol)

### CC(=O)OC(=O)CBr

bond	radicals formed	enthalpy of homolysis (kcal/mol)
C-Br	[CH2]C(=O)OC(C)=O + bromine atom, [Br]	62.8
C-C	CC(=O)O[C]=O + [CH2]Br	86.0
C-O	CC([O])=O + O=[C]CBr	87.8
C-O	acetyl radical, C[C]=O + [O]C(=O)CBr	91.0
C-C	methyl radical, [CH3] + O=[C]OC(=O)CBr	92.9
C-H	CC(=O)OC(=O)[CH]Br + hydrogen atom, [H]	93.0
C-H	[CH2]C(=O)OC(=O)CBr + hydrogen atom, [H]	98.7

### CC(=O)OC(=O)CC#N

bond	radicals formed	enthalpy of homolysis (kcal/mol)
C-C	CC(=O)O[C]=O + [CH2]C#N	79.5
C-O	CC([O])=O + N#CC[C]=O	90.8
C-H	CC(=O)OC(=O)[CH]C#N + hydrogen atom, [H]	91.5
C-O	acetyl radical, C[C]=O + N#CCC([O])=O	92.6
C-C	methyl radical, [CH3] + N#CCC(=O)O[C]=O	93.8
C-H	[CH2]C(=O)OC(=O)CC#N + hydrogen atom, [H]	98.9
C-C	[CH2]C(=O)OC(C)=O + [C]#N	112.7

### CC(=O)OC(=O)CC(=O)O

bond	radicals formed	enthalpy of homolysis (kcal/mol)
C-C	CC(=O)O[C]=O + [CH2]C(=O)O	84.3
C-C	[CH2]C(=O)OC(C)=O + O=[C]O	86.7
C-O	CC([O])=O + O=[C]CC(=O)O	91.0
C-O	acetyl radical, C[C]=O + [O]C(=O)CC(=O)O	92.6
C-C	methyl radical, [CH3] + O=[C]OC(=O)CC(=O)O	93.2
C-H	CC(=O)OC(=O)[CH]C(=O)O + hydrogen atom, [H]	94.5
C-H	[CH2]C(=O)OC(=O)CC(=O)O + hydrogen atom, [H]	98.4
C-O	CC(=O)OC(=O)C[C]=O + hydroxyl radical, [OH]	109.7
O-H	CC(=O)OC(=O)CC([O])=O + hydrogen atom, [H]	111.5

### CC(=O)OC(=O)CC(C)C

bond	radicals formed	enthalpy of homolysis (kcal/mol)
C-C	[CH2]C(=O)OC(C)=O + isopropyl radical, C[CH]C	84.2
C-C	C[CH]CC(=O)OC(C)=O + methyl radical, [CH3]	89.0
C-O	CC([O])=O + CC(C)C[C]=O	89.6
C-O	acetyl radical, C[C]=O + CC(C)CC([O])=O	89.7
C-C	CC(=O)O[C]=O + [CH2]C(C)C	90.5
C-C	methyl radical, [CH3] + CC(C)CC(=O)O[C]=O	90.6
C-H	CC(=O)OC(=O)[CH]C(C)C + hydrogen atom, [H]	93.2
C-H	C[C](C)CC(=O)OC(C)=O + hydrogen atom, [H]	96.9
C-H	[CH2]C(=O)OC(=O)CC(C)C + hydrogen atom, [H]	98.2
C-H	[CH2]C(C)CC(=O)OC(C)=O + hydrogen atom, [H]	102.5

### CC(=O)OC(=O)CC(N)=O

bond	radicals formed	enthalpy of homolysis (kcal/mol)
C-C	[CH2]C(=O)OC(C)=O + N[C]=O	82.3
C-C	CC(=O)O[C]=O + [CH2]C(N)=O	85.9
C-O	CC([O])=O + NC(=O)C[C]=O	89.5
C-O	acetyl radical, C[C]=O + NC(=O)CC([O])=O	90.9
C-C	methyl radical, [CH3] + NC(=O)CC(=O)O[C]=O	91.4
C-H	CC(=O)OC(=O)[CH]C(N)=O + hydrogen atom, [H]	93.1
C-H	[CH2]C(=O)OC(=O)CC(N)=O + hydrogen atom, [H]	98.5
C-N	CC(=O)OC(=O)C[C]=O + amino radical, [NH2]	100.0
N-H	CC(=O)OC(=O)CC([NH])=O + hydrogen atom, [H]	113.2

### CC(=O)OC(=O)CC=O

bond	radicals formed	enthalpy of homolysis (kcal/mol)
C-C	[CH2]C(=O)OC(C)=O + formyl radical, [CH]=O	77.8
C-C	CC(=O)O[C]=O + [CH2]C=O	81.4
C-H	CC(=O)OC(=O)C[C]=O + hydrogen atom, [H]	89.9
C-O	CC([O])=O + O=[C]CC=O	90.4
C-O	acetyl radical, C[C]=O + [O]C(=O)CC=O	92.1
C-H	CC(=O)OC(=O)[CH]C=O + hydrogen atom, [H]	92.3
C-C	methyl radical, [CH3] + O=[C]OC(=O)CC=O	93.0
C-H	[CH2]C(=O)OC(=O)CC=O + hydrogen atom, [H]	99.3